Calculated positions (Å), displacements from the relaxed shape (Å), forces (eV/Å, ±0.009) and work on the way back, half of force times distance (eV), distorted molecules. Atoms in the order of the SMILES, hydrogens last

## C[S@@](=O)COC(=N)Cc1ccc(C#N)cc1

28
positions, displacements, forces, work
C 0.912 -2.291 0.818 -0.110 0.000 0.062 7.819 4.386 -3.181 0.529
S 1.745 -1.708 2.314 0.130 -0.016 -0.025 -5.915 -4.734 1.811 0.369
O 2.401 -0.516 2.085 -0.025 -0.034 0.025 3.711 5.530 -1.594 0.160
C 0.035 -1.129 2.996 0.015 -0.007 -0.007 0.064 -3.065 1.221 -0.007
O -0.507 -0.108 2.299 -0.013 -0.072 0.037 0.216 1.444 -1.115 0.074
C -1.462 -0.281 1.369 0.060 -0.013 -0.042 -1.606 0.515 1.313 0.079
N -2.221 -1.265 1.283 -0.129 0.131 -0.064 3.806 -2.112 3.732 0.503
C -1.748 0.966 0.674 0.038 -0.008 0.073 -1.271 -0.882 -3.240 0.139
C -0.875 0.968 -0.533 -0.081 -0.139 0.000 4.794 2.754 -1.545 0.386
C -1.197 1.149 -1.947 0.043 0.091 -0.094 -12.252 -3.158 10.355 0.894
C -0.538 1.159 -2.961 -0.192 0.003 -0.050 11.897 2.066 1.961 1.188
C 0.931 1.331 -2.601 -0.086 0.034 0.048 0.453 -0.121 1.933 -0.025
C 1.874 1.361 -3.615 -0.072 -0.029 0.122 6.332 0.726 -8.785 0.774
N 2.678 1.433 -4.622 -0.015 -0.032 -0.003 -5.661 -0.578 7.243 -0.041
C 1.537 1.393 -1.264 0.062 0.050 0.066 -7.972 -1.362 -2.435 0.362
C 0.522 1.164 -0.253 -0.051 -0.090 0.028 1.284 0.878 1.539 0.051
H 1.903 -2.703 0.274 0.009 -0.012 0.030 -2.271 0.579 0.683 0.003
H 0.581 -1.469 0.149 -0.026 -0.008 -0.040 0.000 -0.410 0.777 0.014
H 0.294 -3.012 0.920 0.017 0.055 0.003 -4.322 -4.801 1.069 0.167
H -0.687 -1.995 3.039 -0.013 -0.035 0.001 0.900 0.609 -0.003 0.017
H 0.238 -0.767 3.989 -0.007 -0.019 -0.010 0.119 0.112 0.383 0.003
H -2.860 -1.372 0.610 -0.021 0.004 -0.053 -2.825 0.352 -3.004 -0.110
H -2.771 0.836 0.326 0.027 -0.093 0.122 -0.185 0.321 0.009 0.017
H -1.701 1.878 1.174 0.012 0.041 -0.090 0.450 1.239 1.272 0.029
H -2.377 0.867 -2.016 -0.081 -0.079 0.044 2.325 1.059 -0.316 0.143
H -0.585 1.024 -3.871 0.110 -0.097 0.062 -1.931 -1.033 -8.761 0.328
H 2.538 1.431 -1.178 0.006 -0.011 -0.049 3.086 0.342 0.678 0.009
H 0.916 1.282 0.840 -0.027 0.015 0.105 -1.041 -0.655 -1.999 0.096

Sum of the work: 6.151 eV. Energy above the relaxed shape: 6.301 eV

## O=C1NC(=O)[C@@H](c2ccccc2)[C@H]1CCl

25
positions, displacements, forces, work
O 3.395 -1.403 0.320 0.017 -0.180 0.092 -5.296 4.205 -3.011 0.562
C 2.347 -0.888 -0.376 -0.042 0.134 0.053 7.020 -10.171 2.013 0.776
N 1.617 -1.961 -1.077 -0.028 0.024 0.005 -0.223 4.513 2.058 -0.062
C 0.461 -1.511 -1.600 -0.019 -0.002 0.071 5.101 5.356 2.031 -0.018
O -0.265 -2.014 -2.306 0.001 0.149 0.041 -5.144 -4.043 -4.084 0.387
C 0.509 0.009 -1.323 0.179 0.057 -0.070 -2.889 -2.305 3.690 0.453
C -0.578 0.095 -0.204 0.187 0.016 0.013 -1.781 3.187 -1.395 0.150
C -0.903 -0.635 0.847 -0.091 0.126 -0.050 4.797 -7.052 2.249 0.719
C -1.975 -0.596 1.757 -0.165 0.016 -0.095 10.320 -10.667 2.976 1.078
C -2.766 0.312 1.612 0.012 -0.064 -0.090 -10.336 6.420 5.403 0.511
C -2.717 1.224 0.699 0.023 0.012 0.106 2.708 3.403 -6.800 0.309
C -1.575 1.043 -0.235 0.163 -0.021 0.125 -3.566 4.765 -4.557 0.625
C 1.891 0.355 -0.811 0.149 0.034 -0.064 -10.683 -3.866 14.110 1.313
C 1.809 1.376 0.424 -0.045 0.084 0.020 3.242 -0.136 -2.303 0.102
Cl 1.301 3.027 -0.216 -0.056 0.104 -0.094 0.122 -1.454 0.792 0.116
H 1.877 -2.844 -1.290 -0.047 0.109 -0.158 1.682 -3.273 0.079 0.224
H 0.023 0.464 -2.114 -0.030 -0.071 0.015 -0.031 1.440 -1.761 0.064
H -0.040 -1.514 0.902 0.031 0.027 -0.123 -2.451 1.494 0.935 0.075
H -1.764 -1.368 2.691 0.070 -0.098 -0.017 -1.355 2.163 -2.512 0.132
H -3.546 0.551 2.390 0.009 0.061 -0.053 0.516 -0.869 -0.622 0.008
H -3.493 2.024 0.562 -0.003 0.044 0.094 1.201 -0.964 0.012 0.022
H -1.650 1.667 -1.353 0.058 -0.055 -0.136 0.227 -1.182 3.457 0.196
H 2.255 0.757 -1.449 -0.063 0.036 0.136 9.197 8.183 -13.638 1.070
H 1.203 0.896 1.162 -0.009 -0.121 -0.072 -0.491 0.656 0.672 0.062
H 2.920 1.458 0.701 0.036 0.102 -0.040 -1.887 0.196 0.207 0.028

Sum of the work: 8.902 eV. Energy above the relaxed shape: 8.580 eV

## NCCC(=O)SCOc1ccccc1

27
positions, displacements, forces, work
N 0.115 -3.130 -1.676 -0.013 0.093 0.067 -0.314 -3.690 -3.888 0.300
C 0.183 -3.806 -0.389 -0.005 -0.009 0.014 -2.657 0.359 -0.990 0.002
C -0.354 -2.839 0.614 -0.033 -0.040 -0.008 2.468 -0.031 -0.682 0.037
C 0.532 -1.675 0.746 -0.075 -0.054 -0.055 2.298 1.977 0.758 0.160
O 1.502 -1.403 0.049 -0.051 -0.012 -0.036 -1.265 -0.472 0.726 -0.022
S 0.098 -0.613 2.203 -0.058 -0.006 0.010 1.023 0.112 -0.447 0.032
C 1.407 0.736 2.078 0.080 -0.036 0.055 -3.865 0.851 -2.548 0.240
O 0.663 2.036 1.898 -0.017 0.029 0.008 1.791 -2.107 0.633 0.043
C 0.052 2.292 0.717 0.016 0.000 0.005 -0.977 1.270 -0.622 0.009
C -0.824 3.423 0.790 0.006 0.040 0.029 0.985 -3.252 -4.548 0.128
C -1.484 3.737 -0.441 0.023 -0.039 -0.059 -0.879 3.532 5.544 0.243
C -1.292 3.052 -1.557 0.042 -0.029 0.021 -1.287 -0.359 -3.942 0.063
C -0.497 1.953 -1.666 -0.024 -0.041 -0.053 0.795 2.549 6.582 0.236
C 0.220 1.608 -0.503 0.000 0.018 -0.030 0.051 -0.838 -0.018 0.007
H 0.887 -2.515 -1.838 0.036 0.006 -0.003 0.498 0.323 0.416 -0.009
H 0.307 -3.950 -2.469 -0.009 -0.015 -0.033 -0.780 2.808 2.462 0.058
H -0.507 -4.680 -0.357 -0.042 -0.010 0.022 0.601 0.503 -0.414 0.020
H 1.147 -4.113 -0.227 -0.043 0.015 -0.116 2.322 -0.885 1.116 0.121
H -1.222 -2.407 0.285 0.065 -0.005 -0.019 -2.647 0.568 -0.857 0.079
H -0.471 -3.284 1.535 -0.003 -0.015 -0.061 -0.479 -0.810 2.186 0.060
H 1.975 0.470 1.201 -0.013 -0.056 0.010 0.376 0.071 -0.151 0.005
H 1.952 0.869 2.941 0.058 0.027 -0.004 0.947 0.056 1.794 -0.025
H -0.997 3.814 1.711 -0.042 -0.090 0.012 -0.569 1.507 2.234 0.042
H -2.173 4.645 -0.285 0.004 0.022 0.055 0.913 -1.568 -1.055 0.044
H -1.840 3.318 -2.458 0.027 -0.067 0.009 -0.048 0.241 0.195 0.008
H -0.399 1.447 -2.482 -0.067 0.003 0.051 0.571 -2.959 -4.767 0.145
H 0.825 0.709 -0.575 -0.062 -0.034 -0.046 0.125 0.244 0.287 0.015

Sum of the work: 2.044 eV. Energy above the relaxed shape: 2.077 eV

## CS[C@@H]1C[C@H]1/C=C\Cl

17
positions, displacements, forces, work
C -0.319 2.612 -0.008 -0.016 0.000 -0.008 3.178 2.148 0.169 0.026
S 0.542 1.844 -1.373 -0.063 -0.015 -0.011 0.589 -0.402 -0.033 0.015
C 1.036 0.314 -0.609 0.014 -0.007 -0.013 -0.922 -0.502 0.271 0.006
C 0.979 -0.925 -1.438 -0.021 -0.009 0.000 -0.641 0.711 -1.048 -0.004
C -0.102 -0.778 -0.372 -0.032 -0.065 0.024 2.363 1.766 -1.687 0.115
C -0.010 -1.483 0.856 0.040 0.039 0.029 -4.865 0.615 -0.871 0.098
C -1.097 -1.814 1.554 0.002 0.007 -0.037 1.044 0.395 0.100 -0.001
Cl -2.657 -1.301 1.250 0.049 -0.017 0.005 -1.458 0.603 -0.634 0.042
H -1.108 2.029 0.237 0.043 0.040 -0.040 -2.427 -1.684 1.096 0.108
H 0.382 2.818 0.862 0.038 0.057 0.002 -0.933 -0.433 -0.977 0.031
H -0.656 3.577 -0.375 0.007 -0.001 -0.029 -0.119 0.059 -0.011 0.000
H 1.756 0.323 0.210 -0.023 -0.048 0.033 -0.002 0.287 -0.345 0.013
H 0.704 -0.789 -2.516 0.000 0.022 -0.045 0.062 -0.187 1.250 0.030
H 1.771 -1.622 -1.300 0.016 0.041 -0.057 0.316 -0.556 0.226 0.015
H -1.023 -0.409 -0.723 0.022 0.018 0.040 -1.020 0.010 -0.223 0.016
H 0.842 -1.895 1.102 -0.066 0.016 -0.052 4.372 -1.853 1.500 0.198
H -1.079 -2.321 2.462 -0.049 0.099 -0.022 0.463 -0.975 1.222 0.073

Sum of the work: 0.784 eV. Energy above the relaxed shape: 0.759 eV

## NCCOC(=O)/C=C\Br

17
positions, displacements, forces, work
N -1.196 -0.105 2.163 0.000 0.000 0.000 -0.021 -0.024 0.000 0.000
C -0.685 1.174 1.687 0.000 0.000 0.000 0.091 0.083 0.107 0.000
C 0.599 0.959 0.930 0.000 0.000 0.000 -0.378 -0.136 -0.118 0.000
O 0.258 0.163 -0.223 0.000 0.000 0.000 1.884 0.364 -0.158 0.000
C 1.413 -0.078 -1.013 0.135 0.046 0.020 -18.394 -6.651 -3.200 1.427
O 2.408 0.264 -0.863 0.000 0.000 0.000 15.673 5.569 2.633 0.000
C 0.912 -0.968 -2.192 0.000 0.000 0.000 1.025 0.627 0.578 0.000
C -0.223 -1.605 -2.483 0.000 0.000 0.000 0.141 0.189 0.239 0.000
Br -1.817 -1.655 -1.500 0.000 0.000 0.000 -0.017 0.001 0.011 0.000
H -1.442 -0.687 1.372 0.000 0.000 0.000 0.024 0.018 -0.001 0.000
H -2.039 0.030 2.704 0.000 0.000 0.000 0.010 0.003 -0.007 0.000
H -0.461 1.804 2.548 0.000 0.000 0.000 -0.045 0.002 0.021 0.000
H -1.383 1.723 1.045 0.000 0.000 0.000 0.009 -0.008 -0.013 0.000
H 1.039 1.897 0.596 0.000 0.000 0.000 -0.013 0.091 0.058 0.000
H 1.323 0.413 1.529 0.000 0.000 0.000 0.020 0.007 0.118 0.000
H 1.726 -1.088 -2.894 0.000 0.000 0.000 -0.031 -0.159 -0.264 0.000
H -0.300 -2.195 -3.383 0.000 0.000 0.000 0.021 0.024 -0.004 0.000

Sum of the work: 1.427 eV. Energy above the relaxed shape: 1.247 eV